Enthalpies of homolysis of Nc1cc(C2CC2)on1 (calculated, gas phase, 298.15 K, ±0.02 eV)

{"bond": "C-N", "radicals_formed": "[NH2] + [c]1cc(C2CC2)on1", "enthalpy_of_homolysis_ev": 4.706}
{"bond": "C-C", "radicals_formed": "Nc1c[c]on1 + [CH]1CC1", "enthalpy_of_homolysis_ev": 5.207}
{"bond": "N-H", "radicals_formed": "[NH]c1cc(C2CC2)on1 + [H]", "enthalpy_of_homolysis_ev": 4.068}
{"bond": "C-H", "radicals_formed": "Nc1[c]c(C2CC2)on1 + [H]", "enthalpy_of_homolysis_ev": 5.239}
{"bond": "C-H", "radicals_formed": "Nc1cc([C]2CC2)on1 + [H]", "enthalpy_of_homolysis_ev": 4.265}
{"bond": "C-H", "radicals_formed": "Nc1cc(C2[CH]C2)on1 + [H]", "enthalpy_of_homolysis_ev": 4.714}